Conformers, calculated (gas phase, atoms numbered as in the SMILES, hydrogens last, from a machine-learned potential, ±0.004 eV):

COC(=O)C/N=C/c1ccc(F)cc1

| conformer | shape | ΔE (eV) |
| --- | --- | --- |
| 1 | C1-O2-C3-O4 1°; O2-C3-C5-N6 -153°; C3-C5-N6-C7 -107°; N6-C7-C8-C9 177° | 0.000 |
| 2 | C1-O2-C3-O4 -1°; O2-C3-C5-N6 148°; C3-C5-N6-C7 101°; N6-C7-C8-C9 2° | 0.000 |
| 3 | C1-O2-C3-O4 -1°; O2-C3-C5-N6 150°; C3-C5-N6-C7 93°; N6-C7-C8-C9 1° | 0.001 |
| 4 | C1-O2-C3-O4 -1°; O2-C3-C5-N6 145°; C3-C5-N6-C7 90°; N6-C7-C8-C9 1° | 0.001 |
| 5 | C1-O2-C3-O4 -2°; O2-C3-C5-N6 -49°; C3-C5-N6-C7 116°; N6-C7-C8-C9 -180° | 0.011 |

N[C@@]12CCCN(/C=C/C3CCC3)[C@@H]1[C@H](Br)C2

| conformer | shape | ΔE (eV) |
| --- | --- | --- |
| 1 | H17-N1-C2-C3 -51°; C5-N6-C7-C8 -158°; C7-C8-C9-C10 126° | 0.000 |
| 2 | H17-N1-C2-C3 -50°; C5-N6-C7-C8 2°; C7-C8-C9-C10 128° | 0.025 |
| 3 | H17-N1-C2-C3 179°; C5-N6-C7-C8 -159°; C7-C8-C9-C10 5° | 0.037 |
| 4 | H17-N1-C2-C3 60°; C5-N6-C7-C8 -158°; C7-C8-C9-C10 -130° | 0.054 |

N[C@@]12CCCN(/C=C/C3CCC3)[C@H]1[C@@H](Br)C2

| conformer | shape | ΔE (eV) |
| --- | --- | --- |
| 1 | H17-N1-C2-C3 -77°; C5-N6-C7-C8 11°; C7-C8-C9-C10 -127° | 0.000 |
| 2 | H17-N1-C2-C3 165°; C5-N6-C7-C8 -131°; C7-C8-C9-C10 -131° | 0.017 |
| 3 | H17-N1-C2-C3 169°; C5-N6-C7-C8 12°; C7-C8-C9-C10 14° | 0.026 |
| 4 | H17-N1-C2-C3 -76°; C5-N6-C7-C8 11°; C7-C8-C9-C10 -129° | 0.056 |
| 5 | H17-N1-C2-C3 -79°; C5-N6-C7-C8 -131°; C7-C8-C9-C10 -138° | 0.063 |

N[C@@]12CCCN(/C=C\C3CCC3)[C@@H]1[C@H](Br)C2

| conformer | shape | ΔE (eV) |
| --- | --- | --- |
| 1 | H17-N1-C2-C3 58°; C5-N6-C7-C8 -18°; C7-C8-C9-C10 -145° | 0.000 |
| 2 | H17-N1-C2-C3 -51°; C5-N6-C7-C8 -14°; C7-C8-C9-C10 112° | 0.007 |
| 3 | H17-N1-C2-C3 -168°; C5-N6-C7-C8 168°; C7-C8-C9-C10 -154° | 0.017 |
| 4 | H17-N1-C2-C3 53°; C5-N6-C7-C8 -16°; C7-C8-C9-C10 111° | 0.029 |
| 5 | H17-N1-C2-C3 60°; C5-N6-C7-C8 172°; C7-C8-C9-C10 -57° | 0.033 |

NC(=O)n1nc(S)nc1CS[C@@H]1NCO[C@@H]2CN[C@H]21

| conformer | shape | ΔE (eV) |
| --- | --- | --- |
| 1 | H20-N1-C2-O3 -175°; N1-C2-N4-N5 -4°; N5-C6-S7-H22 176°; N8-C9-C10-S11 80°; C9-C10-S11-C12 80° | 0.000 |
| 2 | H20-N1-C2-O3 5°; N1-C2-N4-N5 8°; N5-C6-S7-H22 -2°; N8-C9-C10-S11 -101°; C9-C10-S11-C12 56° | 0.004 |
| 3 | H20-N1-C2-O3 -178°; N1-C2-N4-N5 -5°; N5-C6-S7-H22 178°; N8-C9-C10-S11 98°; C9-C10-S11-C12 153° | 0.087 |
| 4 | H20-N1-C2-O3 180°; N1-C2-N4-N5 -1°; N5-C6-S7-H22 -176°; N8-C9-C10-S11 105°; C9-C10-S11-C12 -98°; hydrogen bond N18-H···N8 2.29 Å | 0.093 |

NC(=O)n1nc(S)nc1CS[C@@H]1NCO[C@H]2CN[C@@H]21

| conformer | shape | ΔE (eV) |
| --- | --- | --- |
| 1 | H20-N1-C2-O3 -174°; N1-C2-N4-N5 -4°; N5-C6-S7-H22 -1°; N8-C9-C10-S11 77°; C9-C10-S11-C12 75°; S11 on C12 axial; C17 on C16 equatorial; N18 on C19 equatorial | 0.000 |
| 2 | H20-N1-C2-O3 -179°; N1-C2-N4-N5 -2°; N5-C6-S7-H22 180°; N8-C9-C10-S11 83°; C9-C10-S11-C12 87°; S11 on C12 axial; C17 on C16 equatorial; N18 on C19 equatorial | 0.013 |
| 3 | H20-N1-C2-O3 -8°; N1-C2-N4-N5 -4°; N5-C6-S7-H22 179°; N8-C9-C10-S11 78°; C9-C10-S11-C12 76°; S11 on C12 axial; C17 on C16 equatorial; N18 on C19 equatorial | 0.039 |
| 4 | H20-N1-C2-O3 -178°; N1-C2-N4-N5 -2°; N5-C6-S7-H22 -176°; N8-C9-C10-S11 -2°; C9-C10-S11-C12 53°; S11 on C12 axial; C17 on C16 equatorial; N18 on C19 equatorial | 0.079 |
| 5 | H20-N1-C2-O3 -179°; N1-C2-N4-N5 -1°; N5-C6-S7-H22 177°; N8-C9-C10-S11 12°; C9-C10-S11-C12 -72°; S11 on C12 axial; C17 on C16 equatorial; N18 on C19 equatorial | 0.133 |